Computed conformers (gas phase, atoms numbered as in the SMILES, hydrogens last, ±0.4 kJ/mol)

NCN1CCC(O)CC1:

conformer,shape,relative energy (kJ/mol)
1,H10-N1-C2-N3 -70°; N1-C2-N3-C4 -167°; C5-C6-O7-H19 -57°; C2 on N3 equatorial; O7 on C6 equatorial,0.0
2,H10-N1-C2-N3 -61°; N1-C2-N3-C4 63°; C5-C6-O7-H19 62°; C2 on N3 equatorial; O7 on C6 equatorial,0.8
3,H10-N1-C2-N3 -172°; N1-C2-N3-C4 -169°; C5-C6-O7-H19 177°; C2 on N3 equatorial; O7 on C6 equatorial,1.7
4,H10-N1-C2-N3 70°; N1-C2-N3-C4 -169°; C5-C6-O7-H19 64°; C2 on N3 equatorial; O7 on C6 equatorial,1.7
5,H10-N1-C2-N3 160°; N1-C2-N3-C4 -81°; C5-C6-O7-H19 62°; C2 on N3 equatorial; O7 on C6 equatorial,18.4

NCN1CCC(S)CC1:

conformer,shape,relative energy (kJ/mol)
1,H10-N1-C2-N3 71°; N1-C2-N3-C4 -70°; C5-C6-S7-H19 61°; C2 on N3 equatorial; S7 on C6 equatorial,0.0
2,H10-N1-C2-N3 49°; N1-C2-N3-C4 -168°; C5-C6-S7-H19 -57°; C2 on N3 equatorial; S7 on C6 equatorial,1.6
3,H10-N1-C2-N3 -171°; N1-C2-N3-C4 -169°; C5-C6-S7-H19 64°; C2 on N3 equatorial; S7 on C6 equatorial,1.6
4,H10-N1-C2-N3 60°; N1-C2-N3-C4 64°; C5-C6-S7-H19 -179°; C2 on N3 equatorial; S7 on C6 equatorial,2.5
5,H10-N1-C2-N3 61°; N1-C2-N3-C4 -64°; C5-C6-S7-H19 62°; C2 on N3 equatorial; S7 on C6 axial,6.2

NCN1CCC(c2ccccc2)CC1:

conformer,shape,relative energy (kJ/mol)
1,H15-N1-C2-N3 -71°; N1-C2-N3-C4 -168°; C5-C6-C7-C8 -122°; C2 on N3 equatorial; C7 on C6 equatorial,0.0
2,H15-N1-C2-N3 -48°; N1-C2-N3-C4 169°; C5-C6-C7-C8 -178°; C2 on N3 equatorial; C7 on C6 axial,11.9
3,H15-N1-C2-N3 -66°; N1-C2-N3-C4 -68°; C5-C6-C7-C8 -61°; C2 on N3 axial; C7 on C6 equatorial,13.3
4,H15-N1-C2-N3 91°; N1-C2-N3-C4 -63°; C5-C6-C7-C8 -176°; C2 on N3 equatorial; C7 on C6 axial,18.3
5,H15-N1-C2-N3 -82°; N1-C2-N3-C4 72°; C5-C6-C7-C8 -66°; C2 on N3 axial; C7 on C6 equatorial,18.9

NCN1CCCCC1:

conformer,shape,relative energy (kJ/mol)
1,H9-N1-C2-N3 -61°; N1-C2-N3-C4 63°; C2 on N3 equatorial,0.0
2,H9-N1-C2-N3 172°; N1-C2-N3-C4 -68°; C2 on N3 equatorial,1.6
3,H9-N1-C2-N3 87°; N1-C2-N3-C4 62°; C2 on N3 equatorial,4.7

NN1CCC(Br)CC1:

conformer,shape,relative energy (kJ/mol)
1,H9-N1-N2-C3 75°; N1 on N2 equatorial; Br6 on C5 axial,0.0
2,H9-N1-N2-C3 162°; N1 on N2 equatorial; Br6 on C5 equatorial,0.0
3,H9-N1-N2-C3 67°; N1 on N2 equatorial; Br6 on C5 equatorial,9.1
4,H9-N1-N2-C3 83°; N1 on N2 axial; Br6 on C5 equatorial,9.3
5,H9-N1-N2-C3 176°; N1 on N2 equatorial; Br6 on C5 axial,10.9

NN1CCC(C(=O)O)CC1:

conformer,shape,relative energy (kJ/mol)
1,H11-N1-N2-C3 -76°; C4-C5-C6-O7 11°; C5-C6-O8-H18 -178°; N1 on N2 equatorial; C6 on C5 equatorial,0.0
2,H11-N1-N2-C3 77°; C4-C5-C6-O7 -6°; C5-C6-O8-H18 178°; N1 on N2 equatorial; C6 on C5 axial,1.3
3,H11-N1-N2-C3 178°; C4-C5-C6-O7 -113°; C5-C6-O8-H18 -179°; N1 on N2 equatorial; C6 on C5 equatorial,9.5
4,H11-N1-N2-C3 84°; C4-C5-C6-O7 12°; C5-C6-O8-H18 -178°; N1 on N2 axial; C6 on C5 equatorial,10.2
5,H11-N1-N2-C3 179°; C4-C5-C6-O7 133°; C5-C6-O8-H18 -178°; N1 on N2 equatorial; C6 on C5 axial,12.3